Relaxed molecules: calculated positions (nm); atoms in no particular order

atom	x (nm)	y (nm)	z (nm)
H1	0.1301	0.2279	0.0913
C2	-0.1597	-0.0416	-0.1087
H3	-0.0931	-0.0471	-0.1949
H4	0.0436	0.1329	0.2139
O5	0.3339	-0.1291	0.1738
C6	0.2415	-0.0595	0.1433
C7	-0.1574	0.1651	-0.0507
C8	0.1413	-0.2058	-0.0345
H9	0.0483	-0.1449	0.1459
C10	-0.0925	0.0368	0.0066
H11	0.1993	-0.2876	0.0080
C12	0.1145	-0.1008	0.0704
H13	-0.1402	0.0107	0.1015
H14	0.0484	-0.2435	-0.0771
H15	-0.0902	0.2128	-0.1222
C16	0.0575	0.0320	0.0217
H17	-0.2909	0.1034	-0.2233
F18	0.2153	-0.1506	-0.1380
H19	-0.3482	0.0588	-0.0617
O20	0.2362	0.0725	0.1720
H21	-0.1943	0.2398	0.0192
H22	0.1044	0.0562	-0.0740
C23	0.1109	0.1275	0.1281
H24	-0.1990	-0.1409	-0.0873
C25	-0.2598	0.0751	-0.1231

SMILES: O=C1OC[C@H](C2CCC2)[C@H]1CF

atom	x (nm)	y (nm)	z (nm)
H1	-0.2313	0.0143	0.0619
H2	0.1698	-0.1839	-0.0117
H3	0.0521	0.2064	-0.0262
H4	0.2175	0.0566	0.0475
H5	-0.2177	0.1938	-0.0947
C6	0.0216	0.1030	-0.0142
F7	-0.0270	-0.1686	0.0241
H8	0.1230	-0.1511	0.1561
C9	0.1173	0.0196	0.0277
C10	0.1020	-0.1266	0.0519
H11	-0.1703	-0.0285	-0.1677
Si12	-0.1569	0.0650	-0.0546

SMILES: FC/C=C\[SiH3]